Calculated positions (pm), relaxed positions (pm), forces (nN, ±0.014) and work on the way back, half of force times distance (zJ), a distorted molecule. Atoms in the order of the SMILES, hydrogens last

**CS/C=C/C=C\C=C\c1ccc(C#N)cc1**

atom  x (pm)  y (pm)  z (pm)  x0 (pm)  y0 (pm)  z0 (pm)  Fx (nN)  Fy (nN)  Fz (nN)  work (zJ)
C1    -423.9  -131.2  -492.0  -432.9   -134.6   -499.6   -3.820   -8.794   -2.192   40
S2    -313.0  -48.1   -414.0  -304.9   -40.8    -414.5   9.433    5.494    6.102    57
C3    -247.7  -150.1  -273.6  -277.3   -145.1   -278.0   -16.295  -10.063  -16.613  253
C4    -187.5  -116.2  -176.6  -192.5   -115.9   -177.5   10.187   1.950    16.893   -33
C5    -166.8  -220.6  -55.5   -171.8   -206.1   -66.9    4.901    10.157   -3.427   81
C6    -70.3   -186.0  38.9    -88.7    -186.9   38.2     -8.863   -9.723   1.535    85
C7    -1.4    -73.9   63.8    -4.2     -72.1    59.5     6.393    2.456    6.864    -21
C8    82.4    -55.3   177.9   76.4     -60.4    166.9    -6.519   -8.107   -3.857   61
C9    165.8   59.4    198.0   165.7    51.1     196.7    -9.968   -4.635   -8.481   25
C10   156.4   157.0   106.4   173.5    166.5    117.4    17.671   4.755    20.996   289
C11   269.8   267.2   154.6   260.7    269.1    149.4    -19.149  1.916    -27.056  159
C12   330.4   266.0   255.3   342.5    258.8    262.3    14.765   -3.519   21.968   179
C13   436.4   365.0   290.6   432.9    364.9    295.3    -13.666  -14.154  -7.399   7
N14   497.4   440.5   337.5   506.2    450.6    321.9    11.357   13.121   7.646    57
C15   325.2   141.4   343.9   335.9    145.0    342.7    4.318    2.923    -0.175   28
C16   238.8   40.9    301.6   248.1    42.9     309.7    12.742   -1.445   16.225   124
H17   -399.5  -219.4  -552.2  -395.5   -232.2   -529.5   0.671    -1.132   1.597    27
H18   -458.8  -84.3   -571.9  -459.2   -77.8    -588.5   -1.435   5.555    -5.660   65
H19   -515.6  -139.4  -444.3  -521.0   -145.3   -436.9   -2.573   -1.694   2.386    21
H20   -312.4  -260.8  -270.4  -332.6   -238.3   -277.5   3.259    4.703    -0.592   22
H21   -143.6  -17.4   -173.7  -138.3   -22.1    -180.1   0.359    0.087    0.794    -2
H22   -230.1  -301.2  -62.1   -229.2   -298.1   -69.6    -1.575   -3.114   0.544    -8
H23   -91.0   -259.1  125.6   -84.3    -264.2   114.1    2.173    1.551    -1.429   12
H24   -0.6    2.5     -1.8    -6.2     6.8      -14.6    -0.317   3.742    -3.840   34
H25   74.8    -157.6  241.8   77.1     -141.3   239.2    1.313    4.668    -1.331   41
H26   116.0   170.5   28.6    110.9    176.6    30.0     -9.288   2.312    -16.494  19
H27   264.5   357.6   79.4    266.0    357.5    87.7     1.072    -2.775   2.564    12
H28   420.1   141.8   422.1   399.0    137.4    430.0    -4.968   -0.877   -2.776   43
H29   257.4   -62.4   379.7   243.2    -45.3    372.0    -2.180   4.640    -4.793   74

Sum of the work: 1751 zJ. Energy above the relaxed shape: 1743 zJ